**Enthalpies of isomers of C7H12N2O5 (computed, isolated molecules, 298.15 K, ±0.2 kcal/mol)**

isomer: enthalpy above the lowest of these (kcal/mol)
CO[C@]1(O)[C@H](CO)CO[C@@H]1NOC#N: 3.0
CO[C@]1(O)[C@@H](CO)CO[C@H]1NOC#N: 0.6
CO[C@]1(O)[C@@H](CO)CO[C@@H]1NOC#N: 0.2
CO[C@]1(O)[C@H](CO)CO[C@H]1NOC#N: 0.0